Geometry (calculated, isolated molecules, Å, at the energy minimum)

36
C13H22O
C -2.201 0.623 -0.937
C 2.210 1.088 1.808
C -0.005 -0.201 0.246
C 2.104 1.230 0.296
H 1.623 -0.305 3.358
O -1.894 0.596 1.414
C 0.497 -1.391 -0.572
C 0.262 -1.341 -2.079
H 2.521 2.186 -0.025
H 1.683 1.922 2.280
H 3.251 1.155 2.130
H -2.030 1.691 -0.801
C 1.615 -0.239 2.268
H 2.251 -1.051 1.906
H 2.699 0.450 -0.187
H 0.572 1.277 -1.227
H 0.005 -2.287 -0.178
H -0.075 -1.511 1.934
H -3.276 0.473 -0.818
H -1.302 -0.049 3.286
H -0.484 1.395 2.673
H -2.633 0.311 -3.011
H -1.816 -1.937 -1.987
C 0.648 1.130 -0.149
H 0.671 -2.260 -2.504
H 0.837 -0.524 -2.524
H -1.926 -1.127 0.277
C -1.198 -1.206 -2.515
H 1.565 -1.529 -0.390
H -1.255 -1.468 -3.573
H 0.084 1.944 0.315
C -1.533 -0.102 0.218
C 0.197 -0.466 1.753
C -0.874 0.414 2.394
H -1.024 0.906 -2.728
C -1.771 0.204 -2.352

Structure: C1CC[C@@H]2OC[C@@H]3CCCC[C@@]32CC1

36
C13H22O
C 0.005 0.993 1.279
H 0.542 -0.643 3.529
C -0.966 -0.438 -0.591
C 0.292 -0.044 0.201
H 1.781 -0.901 1.441
C 1.467 0.236 -0.743
C -0.919 0.399 2.349
H -0.654 -1.057 -1.432
H 0.516 -2.780 2.383
H -1.084 1.133 3.140
H -0.439 1.898 0.860
H -1.077 -1.301 3.674
C -1.836 0.702 -1.117
H 2.339 -2.638 -0.062
H -0.891 -2.342 1.436
H -2.341 1.202 -0.288
H -1.603 -1.073 0.025
H 0.951 1.288 1.744
C 1.364 1.225 -1.889
C 1.447 -2.058 -0.303
H -0.778 2.578 -1.347
C -0.361 -0.889 2.961
O 1.780 -1.061 -1.280
H -2.627 0.242 -1.714
H -1.899 0.195 1.909
H -0.091 0.226 -3.144
C -1.115 1.748 -1.975
H 1.486 2.227 -1.467
H 0.698 -2.733 -0.725
H 2.238 1.047 -2.519
H 2.309 0.566 -0.117
H -1.835 2.176 -2.673
C 0.099 1.222 -2.740
C 0.912 -1.279 0.887
C 0.008 -1.939 1.907
H 0.282 1.870 -3.599

Structure: C1CC[C@@H]2OC[C@@H]3CCCC[C@]32CC1

36
C13H22O
C 0.873 -0.417 2.721
H -1.843 0.462 -3.213
C -1.448 0.159 -1.105
H -0.494 -2.106 -0.189
H -2.109 2.101 -0.324
C -0.996 0.314 -2.540
H 1.133 -1.630 0.256
H 1.022 -2.504 -2.076
H -3.445 0.985 -0.710
H 1.372 -1.289 2.295
H -1.948 -0.816 -1.060
C 0.292 -1.373 -0.386
C 1.627 0.836 2.246
H -0.954 -1.504 2.237
C 0.860 1.077 -0.281
H -1.061 -1.774 -2.977
H 0.428 2.077 -0.183
H -1.211 -0.099 3.256
H 0.192 -0.938 -3.871
C -0.258 0.035 -0.127
C -0.961 0.384 1.215
H 1.316 1.041 -1.270
H 2.547 -0.005 0.505
C 1.985 0.900 0.751
H -0.333 1.171 -2.665
H 2.686 1.727 0.615
H -0.650 1.404 1.463
C -0.288 -1.006 -2.893
H 1.663 -0.888 -1.974
C -2.419 1.049 -0.357
H 1.095 1.741 2.550
C -0.637 -0.474 2.408
H 2.576 0.859 2.787
C 0.748 -1.471 -1.855
H 1.003 -0.501 3.801
O -2.360 0.471 0.948

Structure: C1CC[C@@H]2OC[C@H]3CCCC[C@@]32CC1

36
C13H22O
H -2.045 -3.156 -1.799
H 2.142 0.258 0.158
H -1.197 1.015 -1.412
H 1.687 3.378 1.839
H -1.426 1.098 0.817
H -0.807 0.209 3.214
H -0.488 -2.649 -2.417
H 0.203 0.774 -3.299
C 1.459 2.329 1.641
H -1.585 -0.592 1.204
H -0.183 -3.668 -0.202
H 2.366 1.767 1.889
H -2.605 -0.892 -1.098
H 1.307 -1.797 -0.746
C 0.033 -0.177 -0.124
H -1.368 -2.589 0.499
H 0.726 -0.225 2.501
C -0.849 0.202 1.068
C -0.708 0.037 -1.457
H 0.208 2.589 -0.115
H 0.655 2.047 3.603
C 1.178 2.158 0.150
O 1.531 0.703 -1.738
H -0.530 2.552 2.417
C 0.333 1.896 2.571
C -0.127 0.451 2.396
H 0.727 -0.850 -2.834
H 0.952 -1.797 0.967
C 1.272 0.715 -0.327
C 0.439 0.133 -2.450
C -1.231 -2.447 -1.642
C 0.506 -1.638 -0.018
C -1.759 -1.022 -1.779
C -0.597 -2.661 -0.273
H -2.148 -0.856 -2.787
H 1.929 2.708 -0.418

Structure: C1CC[C@@H]2OC[C@H]3CCCC[C@]32CC1

11
C4H3NO3
O -1.635 0.126 -1.418
O 1.761 0.279 1.536
C -0.846 -0.744 -0.757
H -0.199 2.170 -0.104
O -0.938 -1.938 -0.871
C 0.117 -0.055 0.102
H -2.234 -0.407 -1.955
C 0.326 1.334 0.325
C 1.052 -0.643 0.893
H 1.301 -1.672 1.079
N 1.294 1.550 1.171

Structure: O=C(O)c1cnoc1

31
C10H19OP
H -0.080 -1.378 2.198
C -0.345 -1.203 1.155
C -0.166 1.946 2.678
H 0.068 -2.308 -2.954
H -1.436 -1.146 1.073
H -0.596 -3.467 -1.793
H 2.290 -0.799 0.776
O 0.155 -2.293 0.389
H 1.119 0.211 -1.429
H 1.830 0.225 2.128
C 0.534 -1.838 -0.916
H -0.236 3.819 0.283
C 1.766 0.119 1.046
H -0.706 2.832 3.010
C 0.300 -0.307 -0.929
C -1.627 -1.515 -1.875
H -2.285 -1.589 -2.739
H 0.904 2.139 2.756
P -0.712 1.555 0.967
H -0.432 1.127 3.347
H -0.789 0.291 -2.700
H -1.707 0.579 -1.230
H 0.115 2.688 -1.020
H 1.270 2.890 0.315
C -1.022 -0.115 -1.714
C -0.398 -2.412 -1.970
C 0.313 0.048 0.575
H 2.296 0.953 0.586
H -2.209 -1.783 -0.993
H 1.575 -2.122 -1.074
C 0.213 2.853 0.053

Structure: CP(C)[C@@]1(C)CO[C@H]2CCC[C@H]21